## Proton affinities (computed, gas phase, 298.15 K, ±0.5 kcal/mol)

### CC(=S)OCC#N

ion formed: atom, proton affinity (kcal/mol)
CC(=[SH+])OCC#N: S, 191.8
CC(=S)OCC#[NH+]: N, 182.0

### CC(=S)OCC(=O)O

CC(=[SH+])OCC(=O)O: S, 200.7
CC(=S)OCC(O)=[OH+]: O, 195.0
CC(=S)[OH+]CC(=O)O: O, 177.9

### CC(=S)OCC(C)(C)C

CC(=[SH+])OCC(C)(C)C: S, 207.4
CC(=S)[OH+]CC(C)(C)C: O, 182.0

### CC(=S)OCC(C)C

CC(=[SH+])OCC(C)C: S, 206.9
CC(=S)[OH+]CC(C)C: O, 181.1